**Reaction enthalpies from bond strengths, calculated (isolated molecules, 298.15 K, bond dissociation enthalpies in kJ/mol, from a machine-learned potential, ±2 kJ/mol)**

CC(C)C1CCCC(N(C)C)O1 + F (hydrogen fluoride) -> CC(C)C1CCCC(F)O1 + CNC (dimethylamine): ΔH 22.3 kJ/mol
  broken: C-N in CC(C)C1CCCC(N(C)C)O1 340.4, F-H in F (hydrogen fluoride) 570.3
  formed: C-F in CC(C)C1CCCC(F)O1 495.8, N-H in CNC (dimethylamine) 392.6